Computed proton affinities (gas phase, 298.15 K, ±0.02 eV)

OCc1cocc1Cl:

| ion formed | atom | proton affinity (eV) |
| --- | --- | --- |
| [OH2+]Cc1cocc1Cl | O | 8.192 |

NCc1nc2ccc(C(N)=O)cc2[nH]1:

| ion formed | atom | proton affinity (eV) |
| --- | --- | --- |
| NCc1[nH]c2cc(C(N)=O)ccc2[nH+]1 | N | 10.025 |
| NCc1nc2ccc(C(N)=[OH+])cc2[nH]1 | O | 9.544 |
| NC(=O)c1ccc2nc(C[NH3+])[nH]c2c1 | N | 9.510 |